Conformers (computed, gas phase, atoms numbered as in the SMILES, hydrogens last, ±0.4 kJ/mol)

CC#CC[C@H](CN)[Si](C)(C)C:

conformer: shape | relative energy (kJ/mol)
1: C3-C4-C5-C6 69°; C4-C5-C6-N7 63°; C5-C6-N7-H20 71°; C4-C5-Si8-C9 -35° | 0.0
2: C3-C4-C5-C6 -56°; C4-C5-C6-N7 -66°; C5-C6-N7-H20 72°; C4-C5-Si8-C9 163° | 0.6
3: C3-C4-C5-C6 62°; C4-C5-C6-N7 -84°; C5-C6-N7-H20 -178°; C4-C5-Si8-C9 53° | 2.6
4: C3-C4-C5-C6 -65°; C4-C5-C6-N7 -65°; C5-C6-N7-H20 161°; C4-C5-Si8-C9 165° | 5.1
5: C3-C4-C5-C6 -163°; C4-C5-C6-N7 62°; C5-C6-N7-H20 68°; C4-C5-Si8-C9 -58° | 5.2

C=C[C@H]([C@H]1CO1)[S@](C)=O:

1: C1-C2-C3-C4 -122°; C2-C3-C4-C5 82°; C2-C3-S7-C8 180° | 0.0
2: C1-C2-C3-C4 6°; C2-C3-C4-C5 81°; C2-C3-S7-C8 -174° | 3.1
3: C1-C2-C3-C4 -9°; C2-C3-C4-C5 99°; C2-C3-S7-C8 64° | 6.0
4: C1-C2-C3-C4 12°; C2-C3-C4-C5 -155°; C2-C3-S7-C8 51° | 6.2
5: C1-C2-C3-C4 -121°; C2-C3-C4-C5 -133°; C2-C3-S7-C8 -61° | 6.7

C=C[C@H]([C@@H]1CO1)[S@](C)=O:

1: C1-C2-C3-C4 -154°; C2-C3-C4-C5 29°; C2-C3-S7-C8 52° | 0.0
2: C1-C2-C3-C4 -130°; C2-C3-C4-C5 31°; C2-C3-S7-C8 -70° | 1.3
3: C1-C2-C3-C4 -121°; C2-C3-C4-C5 155°; C2-C3-S7-C8 -66° | 3.0
4: C1-C2-C3-C4 60°; C2-C3-C4-C5 27°; C2-C3-S7-C8 -66° | 5.1
5: C1-C2-C3-C4 -12°; C2-C3-C4-C5 157°; C2-C3-S7-C8 63° | 6.4